# Calculated geometry (isolated molecules, Å, at the energy minimum)

26
C11H11F3O
H -2.620 2.326 -0.587
H 0.001 -0.389 -3.260
C -2.827 2.316 2.127
C -1.953 1.458 1.258
O 2.373 -1.161 0.300
H -2.389 3.306 2.260
C -0.270 -0.273 1.012
C -0.268 -0.123 -0.379
C 3.702 -1.359 0.359
H 2.377 -2.028 -1.603
C 0.066 -1.280 -2.636
H 0.724 -1.987 -3.137
F 4.099 -1.091 1.587
H -0.931 -1.714 -2.577
H -1.180 0.955 -2.005
H -2.953 1.873 3.113
H -1.088 0.360 2.882
F 4.041 -2.619 0.070
C -1.100 0.504 1.810
C 1.789 -1.413 -0.938
F 4.370 -0.576 -0.488
C -1.960 1.600 -0.129
C 0.582 -0.946 -1.262
C -1.141 0.821 -0.933
H 0.367 -1.010 1.474
H -3.812 2.449 1.683

Structure: C/C(=C/OC(F)(F)F)c1ccc(C)cc1